**Cross cut from potassium bromide, K23Br23, calculated**

Root-mean-square spreads of the atoms along three axes (Å): as cut 4.8 × 3.9 × 3.6, relaxed 4.2 × 3.5 × 2.7

Energy released: 9.2 eV, ±2%

As cut (Å):
Br (-9.61, -0.01, 0.01); Br (-6.40, -3.16, 0.03); K (-6.38, -0.01, 0.02); K (-3.19, -9.58, 0.01); Br (-3.19, -6.43, 0.00); Br (-3.22, -3.21, -9.58); K (-3.24, -3.21, -6.35); Br (-3.23, -3.19, -3.22); K (-3.22, -3.18, -0.00); Br (-3.22, -3.19, 3.19); K (-3.23, -3.16, 6.40); K (-3.20, -0.01, -9.64); Br (-3.19, -0.01, -6.40); K (-3.20, 0.01, -3.20); Br (-3.17, -0.01, 0.00); K (-3.20, -0.02, 3.20); Br (-3.19, -0.05, 6.36); K (-3.17, -0.00, 9.64); K (-3.19, 3.21, -0.01); Br (-3.21, 6.43, 0.00); K (-3.24, 9.62, -0.02); Br (0.01, -9.60, -0.02); K (-0.03, -6.41, 0.02); K (-0.02, -3.20, -9.59); Br (0.02, -3.19, -6.42); K (0.00, -3.19, -3.19); Br (0.01, -3.21, 0.01); K (-0.01, -3.19, 3.20); Br (-0.03, -3.20, 6.40); K (-0.03, -3.22, 9.62); Br (0.01, 0.00, -9.62); K (0.02, -0.01, -6.38); Br (0.01, 0.02, -3.19); K (0.03, 0.00, 0.03); Br (-0.00, 0.02, 3.22); K (0.04, 0.01, 6.38); Br (-0.00, 0.02, 9.59); Br (-0.01, 3.17, 0.01); K (-0.00, 6.40, 0.01); Br (0.04, 9.61, 0.00); K (3.22, -3.23, 0.03); Br (3.21, -0.00, -0.01); Br (6.43, -3.23, 0.00); K (6.39, 0.02, -0.01); K (9.62, -3.19, 0.00); Br (9.57, 0.03, 0.02)

Relaxed (Å):
Br -4.92 1.38 3.80
Br -6.36 -3.12 2.13
K -6.92 -0.05 1.90
K -4.91 -5.93 2.18
Br -3.75 -6.42 -0.78
Br -0.04 -2.59 -8.74
K -1.75 -2.76 -6.06
Br -3.43 -2.85 -3.44
K -4.77 -3.32 -0.65
Br -2.21 -3.95 1.66
K -1.66 -4.71 4.75
K 0.35 0.41 -8.14
Br -1.07 0.29 -5.41
K -2.30 -0.04 -2.44
Br -4.49 -0.16 -0.07
K -3.56 -1.42 2.91
Br -2.91 -2.10 6.04
K -2.35 1.03 5.61
K -3.09 2.40 1.33
Br -3.94 5.42 0.91
K -4.41 8.35 0.34
Br -2.81 -7.47 3.90
K -1.35 -7.15 1.16
K 2.51 -3.21 -7.12
Br 0.86 -3.89 -4.55
K -1.24 -4.47 -1.81
Br 1.19 -5.62 0.08
K 0.78 -2.78 1.81
Br 1.12 -3.20 5.06
K -0.24 -2.02 7.63
Br 3.17 -0.12 -6.87
K 1.63 -0.56 -3.95
Br 0.46 -1.66 -1.22
K 1.18 1.16 0.16
Br -0.79 0.43 2.75
K 1.77 -0.09 4.62
Br 0.37 0.95 7.21
Br -1.16 2.67 -1.24
K -2.19 5.56 -1.73
Br -2.83 8.54 -2.17
K 2.70 -3.99 -2.04
Br 3.27 -0.64 1.90
Br 4.86 -2.08 -3.32
K 5.00 -0.51 -0.60
K 5.16 0.73 -4.70
Br 3.46 1.63 -2.24

* * *

**Dog cut from lithium fluoride, Li23F23, heated, 1.5 ps at each temperature**

temperature (K)  bonds left from before heating  pieces  outcome
300              86%                             1       bends but holds
700              77%                             1       rearranges
1100             59%                             1       loses its order
1600             38%                             1       loses its order and draws into a ball
2200             26%                             1       loses its order

* * *

**Skateboard cut from germanium, Ge20H32, heated, 1.5 ps at each temperature**

temperature (K)	bonds left from before heating	pieces	outcome
300	100%	1	bends but holds
700	100%	1	bends but holds
1100	100%	1	bends but holds
1600	100%	1	bends but holds
2200	100%	1	bends but holds

Relaxed (Å):
Ge 4.96 -1.75 -0.50
Ge 5.56 -3.77 0.68
Ge 6.70 -1.17 -2.05
Ge 5.73 2.90 -1.24
Ge 5.92 -5.56 -0.88
Ge 7.09 -2.98 -3.59
Ge 7.60 -3.33 1.88
Ge 8.76 -0.84 -0.85
Ge 8.84 0.86 0.87
Ge 7.97 3.15 -2.09
Ge 5.35 4.64 0.37
Ge 7.69 -5.00 -2.41
Ge 9.39 -2.85 0.34
Ge 10.46 0.07 2.48
Ge 9.42 2.94 -0.18
Ge 8.20 5.28 -3.17
Ge 5.57 6.78 -0.69
Ge 9.73 -4.68 -1.18
Ge 11.25 -2.07 1.67
Ge 7.80 7.01 -1.56
H 3.65 -1.96 -1.26
H 4.75 -0.62 0.51
H 4.44 -4.15 1.65
H 6.33 0.09 -2.83
H 4.71 3.00 -2.37
H 5.57 1.53 -0.58
H 4.63 -5.83 -1.66
H 6.28 -6.84 -0.12
H 5.83 -3.25 -4.42
H 8.21 -2.59 -4.55
H 7.41 -2.12 2.80
H 7.97 -4.53 2.75
H 9.88 -0.53 -1.86
H 7.45 0.97 1.52
H 8.29 2.00 -3.05
H 3.97 4.49 1.02
H 6.40 4.52 1.47
H 7.87 -6.13 -3.42
H 11.60 1.07 2.62
H 9.80 -0.10 3.85
H 9.24 4.13 0.76
H 10.89 2.88 -0.61
H 9.60 5.41 -3.77
H 7.18 5.39 -4.31
H 5.25 7.91 0.29
H 4.58 6.86 -1.85
H 10.09 -5.95 -0.41
H 10.88 -4.34 -2.12
H 11.59 -3.02 2.81
H 12.48 -1.88 0.80
H 8.80 6.86 -0.42
H 7.99 8.39 -2.19

* * *

**Spiral cut from copper, Cu44**

Root-mean-square spreads of the atoms along three axes (Å): as cut 4.2 × 4.0 × 3.1, relaxed 2.8 × 2.0 × 1.8

Energy released: 39.5 eV, error not measured

* * *

**Starfish cut from gold, Au50**

Root-mean-square spreads of the atoms along three axes (Å): as cut 4.5 × 4.0 × 1.5, relaxed 3.3 × 3.0 × 1.9

Energy released: 23.7 eV, error not measured

* * *

**Windmill cut from potassium bromide, K15Br15**

Root-mean-square spreads of the atoms along three axes (Å): as cut 6.3 × 3.9 × 1.5, relaxed 4.5 × 2.8 × 1.7

Energy released: 10.9 eV, ±2%